A distorted molecule, computed positions (Å) and forces (eV/Å, ±0.009). Atoms in the order of the SMILES, hydrogens last

# CC(=O)C[C@H]1N[C@H]1[C@@H]1CO1

Energy above the relaxed shape: 6.71 eV

atom x y z Fx Fy Fz
C1 1.94 -2.41 0.77 3.58 8.73 -6.77
C2 0.76 -1.64 0.07 3.94 -5.04 -9.96
O3 0.61 -1.95 -1.28 0.48 1.49 6.70
C4 -0.07 -0.69 0.61 -8.01 -8.27 0.11
C5 -1.44 -0.61 -0.09 2.48 8.91 0.37
N6 -2.19 0.72 0.37 5.92 -0.55 0.51
C7 -1.28 0.82 -0.85 -6.20 -4.47 -0.82
C8 -0.17 1.62 -1.17 3.82 1.60 4.61
C9 0.34 2.35 0.10 1.01 1.64 -3.75
O10 -0.36 3.00 -1.13 0.76 -0.26 0.66
H11 2.84 -2.51 -0.02 -2.53 -1.44 2.10
H12 1.54 -2.71 1.58 -2.08 -4.65 5.75
H13 2.41 -1.46 1.31 -0.45 -1.13 -0.71
H14 0.30 -0.04 1.16 3.25 7.24 3.98
H15 -0.34 -1.35 1.54 0.06 0.54 -0.52
H16 -2.11 -1.31 -0.37 -0.90 -2.47 -1.13
H17 -3.14 0.84 0.22 -1.76 -0.42 -1.10
H18 -1.90 0.86 -1.72 -0.75 -0.40 -0.60
H19 0.72 1.26 -1.70 -0.90 -0.23 -0.56
H20 -0.25 2.61 0.93 -0.68 -0.50 0.98
H21 1.42 2.65 0.10 -1.03 -0.30 0.14